Tautomers (computed, gas phase, 298.15 K, machine-learned potential, ±2 kJ/mol)

| tautomer A | tautomer B | ΔH (A to B) (kJ/mol) | ΔG (A to B) (kJ/mol) | B at equilibrium (%) |
| --- | --- | --- | --- | --- |
| C#CC=C(O)OCNC(C)=O | C#CCC(=O)OCNC(C)=O | -76.7 | -79.5 | >99 |
| C#CCC(=O)OCN=C(C)O | C#CCC(=O)OCNC(C)=O | -58.6 | -60.3 | >99 |
| C#CCC(=O)OCNC(=C)O | C#CCC(=O)OCNC(C)=O | -103.4 | -109.9 | >99 |
| C#CC=C(O)OCNC(=C)O | C#CCC(=O)OCNC(C)=O | -179.7 | -183.1 | >99 |
| N=C1CC=C(Oc2ccccc2)S1 | Nc1ccc(Oc2ccccc2)s1 | -23.7 | -24.4 | >99 |
| [O-][N+](O)=CNCO | O=[N+]([O-])CNCO | -43.6 | -43.5 | >99 |